Conformers, calculated (gas phase, atoms numbered as in the SMILES, hydrogens last, from a machine-learned potential, ±0.1 kcal/mol)

C(=N/[C@H]1CNc2cnncc21)/c1ncnc2cnnnc12:

conformer	shape	relative energy (kcal/mol)
1	C1-N2-C3-C4 -102°; N2-C1-C12-N13 -119°	0.00
2	C1-N2-C3-C4 146°; N2-C1-C12-N13 33°	1.37
3	C1-N2-C3-C4 -79°; N2-C1-C12-N13 74°	1.80
4	C1-N2-C3-C4 100°; N2-C1-C12-N13 -34°	2.20
5	C1-N2-C3-C4 145°; N2-C1-C12-N13 92°	2.73

C(=N/[C@H]1CO[C@]23SCOCC[C@@H]2C[C@@H]3C1)/c1cc[nH]n1:

conformer	shape	relative energy (kcal/mol)
1	C1-N2-C3-C4 152°; N2-C1-C16-C17 -170°	0.00
2	C1-N2-C3-C4 151°; N2-C1-C16-C17 12°; N2 on C3 equatorial; S7 on C6 axial; C12 on C6 axial; C13 on C14 axial	0.02
3	C1-N2-C3-C4 90°; N2-C1-C16-C17 167°; N2 on C3 equatorial; S7 on C6 axial; C12 on C6 axial; C13 on C14 axial	0.84

C(=N/[C@H]1CO[C@@]23SCOCC[C@@H]2C[C@@H]3C1)/c1cc[nH]n1:

conformer	shape	relative energy (kcal/mol)
1	C1-N2-C3-C4 148°; N2-C1-C16-C17 12°; N2 on C3 axial; S7 on C6 axial; C12 on C6 equatorial; C13 on C14 equatorial	0.00
2	C1-N2-C3-C4 87°; N2-C1-C16-C17 -15°; N2 on C3 axial; S7 on C6 axial; C12 on C6 equatorial; C13 on C14 equatorial	0.02
3	C1-N2-C3-C4 152°; N2-C1-C16-C17 0°	0.72
4	C1-N2-C3-C4 148°; N2-C1-C16-C17 -170°; N2 on C3 axial; S7 on C6 axial; C12 on C6 equatorial; C13 on C14 equatorial	1.73

C(=N\[C@H]1CO[C@]23SCOCC[C@@H]2C[C@H]3C1)/c1cc[nH]n1:

conformer	shape	relative energy (kcal/mol)
1	C1-N2-C3-C4 120°; N2-C1-C16-C17 0°; N2 on C3 equatorial; S7 on C6 axial; C12 on C6 equatorial; C13 on C14 equatorial	0.00
2	C1-N2-C3-C4 -72°; N2-C1-C16-C17 2°; N2 on C3 equatorial; S7 on C6 axial; C12 on C6 equatorial; C13 on C14 equatorial	2.26
3	C1-N2-C3-C4 122°; N2-C1-C16-C17 1°; N2 on C3 equatorial; S7 on C6 axial; C12 on C6 equatorial; C13 on C14 equatorial	3.71